# Computed conformers of CC(C)(C)C[C@](N)(C#N)c1ccc([N+](=O)[O-])cc1 (isolated molecules, atoms numbered as in the SMILES, hydrogens last, from a machine-learned potential, ±0.1 kcal/mol)

conformer	shape	relative energy (kcal/mol)
1	C1-C2-C5-C6 73°; C2-C5-C6-N7 -173°; C5-C6-N7-H30 -58°; C5-C6-C10-C11 -67°; C12-C13-N14-O15 1°	0.00
2	C1-C2-C5-C6 45°; C2-C5-C6-N7 53°; C5-C6-N7-H30 177°; C5-C6-C10-C11 93°; C12-C13-N14-O15 179°	1.28
3	C1-C2-C5-C6 61°; C2-C5-C6-N7 -62°; C5-C6-N7-H30 -47°; C5-C6-C10-C11 66°; C12-C13-N14-O15 179°	1.92
4	C1-C2-C5-C6 -52°; C2-C5-C6-N7 -178°; C5-C6-N7-H30 60°; C5-C6-C10-C11 -65°; C12-C13-N14-O15 0°	2.73
5	C1-C2-C5-C6 48°; C2-C5-C6-N7 49°; C5-C6-N7-H30 48°; C5-C6-C10-C11 -91°; C12-C13-N14-O15 0°	3.21